# Bonds broken and formed, calculated (isolated molecules, 298.15 K, bond dissociation enthalpies in kcal/mol, from a machine-learned potential, ±0.6 kcal/mol)

CC(C)(C)CC=CC(=O)CC(F)(F)F + bromine, BrBr -> O=C(C=CCBr)CC(F)(F)F + CC(C)(C)Br; broken C-C in CC(C)(C)CC=CC(=O)CC(F)(F)F 69.9, Br-Br in bromine, BrBr 46.0; formed C-Br in O=C(C=CCBr)CC(F)(F)F 51.7, C-Br in CC(C)(C)Br 71.1; ΔH 115.9 - 122.8 = -6.9 kcal/mol

CC(C)(C)CCCCCC(N)=O + hydrogen chloride, Cl -> NC(=O)Cl + CCCCCC(C)(C)C; broken C-C in CC(C)(C)CCCCCC(N)=O 87.5, Cl-H in hydrogen chloride, Cl 103.0; formed C-Cl in NC(=O)Cl 84.4, C-H in CCCCCC(C)(C)C 101.4; ΔH 190.5 - 185.8 = 4.7 kcal/mol